Geometry, computed (gas phase, Å, at the energy minimum):

24
C8H12O4
H -0.7748 -2.3588 1.0184
H 1.8986 2.4198 -0.2664
H -2.7049 2.1813 -1.5502
H 1.8253 -0.6711 2.6703
C 2.3056 1.4184 -0.3637
H -2.6786 0.6608 -2.4682
O -0.7858 1.2356 -0.2074
H 1.8921 0.9191 -1.2357
C 0.6298 -1.1911 -0.0443
C -2.7938 1.1022 -1.4770
C -0.6759 -1.3188 0.7024
C 1.8708 -0.8761 0.7874
H -2.7910 -1.0413 0.3338
H 2.7298 -1.2717 0.2373
O 1.7846 -1.4285 2.0650
H 3.3885 1.4836 -0.4846
O 0.7107 -1.3173 -1.2454
O 1.9788 1.1435 1.9894
H -3.7822 0.8259 -1.1120
C 2.0314 0.6457 0.8862
C -1.8363 -0.8991 -0.1764
H -1.8756 -1.4969 -1.0891
C -1.7192 0.5550 -0.5794
H -0.6279 -0.7202 1.6099
SMILES: CC(=O)CCC(=O)[C@H](O)C(C)=O

28
C9H16O3
C 1.0650 1.3338 -0.4881
H -0.0310 -1.0777 -1.4558
O 0.6062 2.2937 -1.4037
H 3.4201 -0.1291 -2.5464
H -0.8486 -1.0811 3.1136
O -1.2065 1.3011 0.1737
C 1.7493 0.1639 -1.2110
H 2.1621 -0.4920 -0.4390
C -1.0811 -0.4602 2.2444
C 2.9002 0.6935 -2.0563
C -0.0899 0.8676 0.3797
C 0.7568 -0.6230 -2.0580
C 0.1861 -0.1125 1.4913
H 0.9426 0.3175 2.1509
H -3.6150 -1.3682 2.8327
O -1.6501 -1.9040 0.4391
H 2.5223 1.3678 -2.8228
H 1.8015 1.7981 0.1815
H -1.5794 0.4354 2.6137
C -2.0451 -1.2503 1.3795
H -4.0680 -1.9111 1.1918
H 0.6211 -1.0108 1.0520
H -0.3457 2.3653 -1.2511
H 3.6220 1.2402 -1.4486
H 1.2712 -1.4204 -2.5932
C -3.4955 -1.1884 1.7640
H 0.2927 0.0329 -2.7939
H -3.8632 -0.1820 1.5601
SMILES: CC(=O)CCC(=O)[C@H](O)C(C)C

26
C8H13NO4
H -2.3262 3.5050 1.7285
C 0.6436 -1.0830 -0.3435
O 0.3239 1.2644 -0.5758
H 1.8113 -2.5525 -0.0836
C 0.5119 0.3383 0.1815
H -0.2537 -1.6382 -0.0472
N 0.7291 -1.0484 -1.7750
H 0.3413 -0.4037 2.1671
C 0.6545 0.5122 1.6702
O 1.7795 -1.6483 0.2576
C 0.8892 -2.1033 -3.9586
O 0.9700 -3.2769 -1.8690
C -1.6211 1.5103 1.9487
H 1.5569 -2.8616 -4.3548
C 0.8734 -2.2061 -2.4579
H -2.3100 2.9400 3.3904
H 1.1984 -1.1184 -4.3010
H 0.0439 1.8882 3.2221
O -2.0520 0.4897 1.4563
H 0.1636 2.6175 1.6345
C -0.1346 1.7086 2.1602
C -2.5218 2.6408 2.3643
H -0.1145 -2.3024 -4.3315
H 0.6842 -0.1484 -2.2236
H -3.5610 2.3443 2.2665
H 1.7203 0.6318 1.8739
SMILES: CC(=O)CCC(=O)[C@H](O)NC(C)=O

25
C8H12O5
H -1.3589 -2.4217 -0.9907
C 4.0614 0.5008 1.0496
H 4.4546 1.4908 1.2728
H -4.5739 -0.9197 0.3179
C -0.0778 0.7653 -0.7344
C -2.4884 -0.8246 -0.1242
C 2.5714 0.5243 1.2069
O 0.4000 2.9196 0.1774
O 1.9496 -0.0480 2.0639
C 0.5928 1.5820 0.3668
H -1.6326 -1.0521 -2.0491
O -0.5556 1.3423 -1.6859
C -3.8476 -1.4431 -0.2949
H 0.2622 1.2721 1.3543
H 4.3244 0.2661 0.0210
H 0.1105 3.0252 -0.7401
C -1.3813 -1.3314 -1.0235
H 0.2205 -1.0166 0.3992
O -2.2714 0.0491 0.6883
H 4.4862 -0.2283 1.7297
H -3.8083 -2.4929 -0.0019
C -0.0436 -0.7364 -0.6193
O 2.0067 1.2843 0.2426
H -4.1458 -1.4112 -1.3426
H 0.7447 -1.0958 -1.2837
SMILES: CC(=O)CCC(=O)[C@H](O)OC(C)=O

22
C6H12O3Si
C -1.0358 1.4813 0.1693
H -1.6052 -0.6052 0.2129
H -0.5420 2.2103 0.8137
H -0.6659 -2.5093 -1.1928
C 0.2608 -0.3695 1.2324
C 0.4977 -1.8454 1.2721
H -0.3374 -2.3073 1.8131
C -0.0096 2.6990 -1.8474
H -2.0328 1.8730 -0.0434
H 2.1411 -1.2782 2.0569
Si 0.6068 -2.6424 -0.4584
H 0.3866 2.5049 -2.8387
H 0.7180 3.2739 -1.2728
H 0.8684 -4.0715 -0.2093
C -1.1117 0.1287 0.8490
O 0.1339 0.3406 -1.5568
H 1.7255 -2.0382 -1.1936
O 1.1572 0.3937 1.5398
O 1.7198 -2.1400 1.9223
C -0.2670 1.4031 -1.1312
H -1.6896 0.2024 1.7733
H -0.9186 3.2959 -1.9105
SMILES: CC(=O)CCC(=O)[C@H](O)[SiH3]

30
C13H13NO3
H -0.9584 0.4717 -5.2066
C -1.0987 -0.2424 -1.0464
H -0.8735 -1.2729 -0.7832
C 0.8351 1.4403 2.0995
C -0.3793 -0.5628 -3.4364
H 1.0123 2.3217 1.4977
C 0.5042 1.5704 3.4378
O 0.7041 -0.9167 -3.0105
C 0.3659 -0.8386 3.6258
H -2.3860 -0.6827 -2.7409
O 0.0970 1.8156 -1.0856
H 0.1850 -1.7168 4.2283
H 0.7820 -1.9340 1.8237
H 1.4714 -1.3380 -1.2488
H -1.5209 -1.1882 -5.1260
H -1.9241 0.0986 -0.4196
C 1.2602 0.0677 0.0437
C 0.6957 -0.9608 2.2817
C 0.0849 0.6543 -0.7432
H 0.4284 2.5462 3.8943
H 2.1188 0.7074 -0.1795
N -0.3662 0.6576 6.7081
O 1.5110 -1.2738 -0.2856
C 0.2674 0.4260 4.2046
C -0.6740 -0.5373 -4.9082
H 0.1960 -0.8597 -5.4703
C -1.4841 -0.1129 -2.5102
H -1.7056 0.9300 -2.7493
C -0.0806 0.5541 5.5903
C 0.9320 0.1760 1.5148
SMILES: CC(=O)CCC(=O)[C@H](O)c1ccc(C#N)cc1